# Computed deprotonation enthalpies (gas phase, 298.15 K, ±2 kJ/mol)

## Oc1ccncc1

ion formed	atom	deprotonation enthalpy (kJ/mol)
[O-]c1ccncc1	O	1420.0

## N#CCNC(=O)NCCO

ion formed	atom	deprotonation enthalpy (kJ/mol)
N#CC[N-]C(=O)NCCO	N	1410.9
N#CCNC(=O)[N-]CCO	N	1431.0
N#C[CH-]NC(=O)NCCO	C	1459.7

## C=Cc1cc(S(C)(=O)=O)nc(C(C)(C)C)n1

ion formed	atom	deprotonation enthalpy (kJ/mol)
C=Cc1cc(S([CH2-])(=O)=O)nc(C(C)(C)C)n1	C	1495.0

## O=[N+]([O-])C=C(O)COc1ccccc1

ion formed	atom	deprotonation enthalpy (kJ/mol)
O=[N+]([O-])C=C([O-])COc1ccccc1	O	1362.1

## C#Cc1cc2cccc(N(C)C)c2[nH]1

ion formed	atom	deprotonation enthalpy (kJ/mol)
C#Cc1cc2cccc(N(C)C)c2[n-]1	N	1437.5
[C-]#Cc1cc2cccc(N(C)C)c2[nH]1	C	1528.6